**Bond lengths and angles (computed, isolated molecules, atoms numbered as in the SMILES, hydrogens last)**

C1CC[C@H]2C[C@H]3CCC[C@@H]3C[C@H]2CC1

bond,length (Å)
C1-C2,1.530
C2-C3,1.530
C3-C4,1.535
C4-C5,1.535
C5-C6,1.513
C6-C7,1.525
C7-C8,1.549
C8-C9,1.550
C9-C10,1.525
C10-C11,1.514
C11-C12,1.537
C12-C13,1.537
C13-C14,1.528
C14-C1,1.526
C12-C4,1.541
C10-C6,1.523

angle,value (degrees)
C2-C1-C14,116.3
C1-C2-C3,113.3
C2-C3-C4,117.1
C3-C4-C5,108.9
C3-C4-C12,113.8
C5-C4-C12,112.7
C4-C5-C6,111.5
C5-C6-C7,118.4
C5-C6-C10,110.6
C7-C6-C10,102.7
C6-C7-C8,104.3
C7-C8-C9,106.0
C8-C9-C10,104.3
C9-C10-C11,118.4

C1CC[C@H]2C[C@H]3CCC[C@H]3C[C@H]2NC1

bond,length (Å)
C1-C2,1.522
C2-C3,1.528
C3-C4,1.531
C4-C5,1.534
C5-C6,1.520
C6-C7,1.543
C7-C8,1.529
C8-C9,1.525
C9-C10,1.530
C10-C11,1.522
C11-C12,1.523
C12-N13,1.456
N13-C14,1.462
C14-C1,1.520
C12-C4,1.555
C10-C6,1.556

angle,value (degrees)
C2-C1-C14,114.2
C1-C2-C3,115.0
C2-C3-C4,114.7
C3-C4-C5,109.2
C3-C4-C12,114.9
C5-C4-C12,110.6
C4-C5-C6,113.6
C5-C6-C7,113.0
C5-C6-C10,110.7
C7-C6-C10,105.5
C6-C7-C8,105.3
C7-C8-C9,102.5
C8-C9-C10,103.3
C9-C10-C11,115.1